# Calculated electron affinities of radicals (isolated molecules, 298.15 K, ±0.5 kcal/mol)

radical,anion,electron affinity (kcal/mol)
[CH2]C(=O)NCOCNC(C)=O,[CH2-]C(=O)NCOCNC(C)=O,53.6
CC(=O)[N]COCNC(C)=O,CC(=O)[N-]COCNC(C)=O,81.1